Bond dissociation enthalpies (computed, gas phase, 298.15 K, some bonds left out, ±2 kJ/mol)

**NC(=O)CNc1cccc(C(F)(F)F)c1**

{"bond": "C-N", "radicals_formed": "[NH2] + O=[C]CNc1cccc(C(F)(F)F)c1", "bond_dissociation_enthalpy_kj_per_mol": 425.1}
{"bond": "C-C", "radicals_formed": "N[C]=O + [CH2]Nc1cccc(C(F)(F)F)c1", "bond_dissociation_enthalpy_kj_per_mol": 334.3}
{"bond": "C-N", "radicals_formed": "[CH2]C(N)=O + [NH]c1cccc(C(F)(F)F)c1", "bond_dissociation_enthalpy_kj_per_mol": 303.9}
{"bond": "C-N", "radicals_formed": "[NH]CC(N)=O + FC(F)(F)c1c[c]ccc1", "bond_dissociation_enthalpy_kj_per_mol": 421.5}
{"bond": "C-C", "radicals_formed": "NC(=O)CNc1c[c]ccc1 + F[C](F)F", "bond_dissociation_enthalpy_kj_per_mol": 462.3}
{"bond": "C-F", "radicals_formed": "NC(=O)CNc1cccc([C](F)F)c1 + [F]", "bond_dissociation_enthalpy_kj_per_mol": 499.3}
{"bond": "N-H", "radicals_formed": "[NH]C(=O)CNc1cccc(C(F)(F)F)c1 + [H]", "bond_dissociation_enthalpy_kj_per_mol": 477.7}
{"bond": "C-H", "radicals_formed": "NC(=O)[CH]Nc1cccc(C(F)(F)F)c1 + [H]", "bond_dissociation_enthalpy_kj_per_mol": 362.7}
{"bond": "N-H", "radicals_formed": "NC(=O)C[N]c1cccc(C(F)(F)F)c1 + [H]", "bond_dissociation_enthalpy_kj_per_mol": 370.7}
{"bond": "C-H", "radicals_formed": "NC(=O)CNc1[c]ccc(C(F)(F)F)c1 + [H]", "bond_dissociation_enthalpy_kj_per_mol": 475.8}
{"bond": "C-H", "radicals_formed": "NC(=O)CNc1c[c]cc(C(F)(F)F)c1 + [H]", "bond_dissociation_enthalpy_kj_per_mol": 473.9}
{"bond": "C-H", "radicals_formed": "NC(=O)CNc1cc[c]c(C(F)(F)F)c1 + [H]", "bond_dissociation_enthalpy_kj_per_mol": 482.2}
{"bond": "C-H", "radicals_formed": "NC(=O)CNc1[c]c(C(F)(F)F)ccc1 + [H]", "bond_dissociation_enthalpy_kj_per_mol": 479.6}

**CC(C)ON=O**

{"bond": "C-O", "radicals_formed": "C[CH]C + [O]N=O", "bond_dissociation_enthalpy_kj_per_mol": 256.9}
{"bond": "N-O", "radicals_formed": "CC(C)[O] + [N]=O", "bond_dissociation_enthalpy_kj_per_mol": 179.5}
{"bond": "C-H", "radicals_formed": "[CH2]C(C)ON=O + [H]", "bond_dissociation_enthalpy_kj_per_mol": 430.5}

**CC1CCC(CCO)C1=O**

{"bond": "C-C", "radicals_formed": "[CH3] + O=C1[CH]CCC1CCO", "bond_dissociation_enthalpy_kj_per_mol": 340.6}
{"bond": "C-C", "radicals_formed": "CC1CC[CH]C1=O + [CH2]CO", "bond_dissociation_enthalpy_kj_per_mol": 348.0}
{"bond": "C-C", "radicals_formed": "[CH2]C1CCC(C)C1=O + [CH2]O", "bond_dissociation_enthalpy_kj_per_mol": 370.3}
{"bond": "C-O", "radicals_formed": "[CH2]CC1CCC(C)C1=O + [OH]", "bond_dissociation_enthalpy_kj_per_mol": 401.0}
{"bond": "C-H", "radicals_formed": "[CH2]C1CCC(CCO)C1=O + [H]", "bond_dissociation_enthalpy_kj_per_mol": 426.1}
{"bond": "C-H", "radicals_formed": "C[C]1CCC(CCO)C1=O + [H]", "bond_dissociation_enthalpy_kj_per_mol": 363.9}
{"bond": "C-H", "radicals_formed": "CC1[CH]CC(CCO)C1=O + [H]", "bond_dissociation_enthalpy_kj_per_mol": 416.4}
{"bond": "C-H", "radicals_formed": "CC1C[CH]C(CCO)C1=O + [H]", "bond_dissociation_enthalpy_kj_per_mol": 410.3}
{"bond": "C-H", "radicals_formed": "CC1CC[C](CCO)C1=O + [H]", "bond_dissociation_enthalpy_kj_per_mol": 362.1}
{"bond": "C-H", "radicals_formed": "CC1CCC([CH]CO)C1=O + [H]", "bond_dissociation_enthalpy_kj_per_mol": 411.0}
{"bond": "C-H", "radicals_formed": "CC1CCC(C[CH]O)C1=O + [H]", "bond_dissociation_enthalpy_kj_per_mol": 387.4}
{"bond": "O-H", "radicals_formed": "CC1CCC(CC[O])C1=O + [H]", "bond_dissociation_enthalpy_kj_per_mol": 443.5}

**N#Cc1ccc(CO[N+](=O)[O-])cc1**

{"bond": "C-C", "radicals_formed": "[C]#N + O=[N+]([O-])OCc1cc[c]cc1", "bond_dissociation_enthalpy_kj_per_mol": 556.8}
{"bond": "C-C", "radicals_formed": "N#Cc1cc[c]cc1 + [CH2]O[N+](=O)[O-]", "bond_dissociation_enthalpy_kj_per_mol": 427.1}
{"bond": "C-O", "radicals_formed": "[CH2]c1ccc(C#N)cc1 + [O][N+](=O)[O-]", "bond_dissociation_enthalpy_kj_per_mol": 285.7}
{"bond": "C-H", "radicals_formed": "N#Cc1[c]cc(CO[N+](=O)[O-])cc1 + [H]", "bond_dissociation_enthalpy_kj_per_mol": 480.3}
{"bond": "C-H", "radicals_formed": "N#Cc1c[c]c(CO[N+](=O)[O-])cc1 + [H]", "bond_dissociation_enthalpy_kj_per_mol": 476.9}
{"bond": "C-H", "radicals_formed": "N#Cc1ccc([CH]O[N+](=O)[O-])cc1 + [H]", "bond_dissociation_enthalpy_kj_per_mol": 363.2}
{"bond": "N-O", "radicals_formed": "N#Cc1ccc(C[O])cc1 + O=[N+][O-]", "bond_dissociation_enthalpy_kj_per_mol": 169.7}

**CC(=O)Oc1coc(C(=O)O)n1**

{"bond": "C-C", "radicals_formed": "[CH3] + O=[C]Oc1coc(C(=O)O)n1", "bond_dissociation_enthalpy_kj_per_mol": 408.7}
{"bond": "C-O", "radicals_formed": "C[C]=O + [O]c1coc(C(=O)O)n1", "bond_dissociation_enthalpy_kj_per_mol": 309.8}
{"bond": "C-O", "radicals_formed": "CC([O])=O + O=C(O)c1n[c]co1", "bond_dissociation_enthalpy_kj_per_mol": 446.8}
{"bond": "C-C", "radicals_formed": "CC(=O)Oc1co[c]n1 + O=[C]O", "bond_dissociation_enthalpy_kj_per_mol": 454.3}
{"bond": "C-O", "radicals_formed": "CC(=O)Oc1coc([C]=O)n1 + [OH]", "bond_dissociation_enthalpy_kj_per_mol": 459.4}
{"bond": "C-H", "radicals_formed": "[CH2]C(=O)Oc1coc(C(=O)O)n1 + [H]", "bond_dissociation_enthalpy_kj_per_mol": 411.3}
{"bond": "C-H", "radicals_formed": "CC(=O)Oc1[c]oc(C(=O)O)n1 + [H]", "bond_dissociation_enthalpy_kj_per_mol": 515.9}
{"bond": "O-H", "radicals_formed": "CC(=O)Oc1coc(C([O])=O)n1 + [H]", "bond_dissociation_enthalpy_kj_per_mol": 467.5}

**[N-]=[N+]=NC=COC(F)(F)F**

{"bond": "C-N", "radicals_formed": "[N]=[N+]=[N-] + [CH]=COC(F)(F)F", "bond_dissociation_enthalpy_kj_per_mol": 360.7}
{"bond": "C-O", "radicals_formed": "[CH]=CN=[N+]=[N-] + [O]C(F)(F)F", "bond_dissociation_enthalpy_kj_per_mol": 451.5}
{"bond": "C-O", "radicals_formed": "[N-]=[N+]=NC=C[O] + F[C](F)F", "bond_dissociation_enthalpy_kj_per_mol": 284.1}
{"bond": "C-F", "radicals_formed": "[N-]=[N+]=NC=CO[C](F)F + [F]", "bond_dissociation_enthalpy_kj_per_mol": 534.4}
{"bond": "C-H", "radicals_formed": "[N-]=[N+]=N[C]=COC(F)(F)F + [H]", "bond_dissociation_enthalpy_kj_per_mol": 459.4}
{"bond": "C-H", "radicals_formed": "[N-]=[N+]=NC=[C]OC(F)(F)F + [H]", "bond_dissociation_enthalpy_kj_per_mol": 473.7}

**CP(C)Nc1nnn[nH]1**

{"bond": "C-P", "radicals_formed": "[CH3] + C[P]Nc1nnn[nH]1", "bond_dissociation_enthalpy_kj_per_mol": 304.3}
{"bond": "N-P", "radicals_formed": "C[P]C + [NH]c1nnn[nH]1", "bond_dissociation_enthalpy_kj_per_mol": 305.1}
{"bond": "C-N", "radicals_formed": "CP(C)[NH] + [c]1nnn[nH]1", "bond_dissociation_enthalpy_kj_per_mol": 435.6}
{"bond": "C-H", "radicals_formed": "[CH2]P(C)Nc1nnn[nH]1 + [H]", "bond_dissociation_enthalpy_kj_per_mol": 412.3}
{"bond": "N-H", "radicals_formed": "CP(C)[N]c1nnn[nH]1 + [H]", "bond_dissociation_enthalpy_kj_per_mol": 358.2}
{"bond": "N-H", "radicals_formed": "CP(C)NC1=NN=N[N]1 + [H]", "bond_dissociation_enthalpy_kj_per_mol": 393.1}

**CS(=O)(=O)CN=CCC(=O)O**

{"bond": "C-S", "radicals_formed": "[CH3] + O=C(O)CC=NC[S](=O)=O", "bond_dissociation_enthalpy_kj_per_mol": 305.2}
{"bond": "C-S", "radicals_formed": "C[S](=O)=O + [CH2]N=CCC(=O)O", "bond_dissociation_enthalpy_kj_per_mol": 250.9}
{"bond": "C-N", "radicals_formed": "[CH2]S(C)(=O)=O + [N]=CCC(=O)O", "bond_dissociation_enthalpy_kj_per_mol": 328.6}
{"bond": "C-C", "radicals_formed": "[CH]=NCS(C)(=O)=O + [CH2]C(=O)O", "bond_dissociation_enthalpy_kj_per_mol": 369.9}
{"bond": "C-C", "radicals_formed": "[CH2]C=NCS(C)(=O)=O + O=[C]O", "bond_dissociation_enthalpy_kj_per_mol": 336.8}
{"bond": "C-O", "radicals_formed": "CS(=O)(=O)CN=CC[C]=O + [OH]", "bond_dissociation_enthalpy_kj_per_mol": 459.6}
{"bond": "C-H", "radicals_formed": "[CH2]S(=O)(=O)CN=CCC(=O)O + [H]", "bond_dissociation_enthalpy_kj_per_mol": 437.8}
{"bond": "C-H", "radicals_formed": "CS(=O)(=O)[CH]N=CCC(=O)O + [H]", "bond_dissociation_enthalpy_kj_per_mol": 381.2}
{"bond": "C-H", "radicals_formed": "CS(=O)(=O)CN=[C]CC(=O)O + [H]", "bond_dissociation_enthalpy_kj_per_mol": 421.7}
{"bond": "C-H", "radicals_formed": "CS(=O)(=O)CN=C[CH]C(=O)O + [H]", "bond_dissociation_enthalpy_kj_per_mol": 364.4}
{"bond": "O-H", "radicals_formed": "CS(=O)(=O)CN=CCC([O])=O + [H]", "bond_dissociation_enthalpy_kj_per_mol": 465.0}